Acidities, computed (isolated molecules, 298.15 K, ±0.4 kcal/mol):

C=CCCC(N)=S

ion formed: atom | deprotonation enthalpy (kcal/mol)
C=CCCC([NH-])=S: N | 342.8

COC(Cl)CO

COC(Cl)C[O-]: O | 365.4

NC(O)(F)CCl

NC([O-])(F)CCl: O | 345.5

chloroacetylene, C#CCl

[C-]#CCl: C | 369.0

CC(=O)ON1CCCC1

[CH2-]C(=O)ON1CCCC1: C | 371.5

C=CC(=O)CN

C=CC(=O)[CH-]N: C | 358.2
C=CC(=O)C[NH-]: N | 379.8

CC(=O)CCC(=O)C=O

CC(=O)C[CH-]C(=O)C=O: C | 342.6
CC(=O)[CH-]CC(=O)C=O: C | 349.0
[CH2-]C(=O)CCC(=O)C=O: C | 350.0